## Molecules in contact, calculated (gas phase, best geometry found, against the relaxed molecules far apart, ±0.4 kJ/mol)

pair: energy gained on contact (kJ/mol), closest contact
C=O with Nc1ccccc1: 21.1, O···H 2.25 Å